Conformers, computed (gas phase, atoms numbered as in the SMILES, hydrogens last, ±0.1 kcal/mol)

**C[C@@](N)(Oc1nn[nH]n1)[C@@H](O)[C@H]1CC[C@@H]2NCC[C@@H]2C1**

conformer  shape                                                                                                                                                                                          relative energy (kcal/mol)
1          C1-C2-N3-H24 51°; C1-C2-O4-C5 -166°; C2-O4-C5-N6 -9°; C1-C2-C10-O11 -68°; C2-C10-O11-H28 -39°; C10 on C12 equatorial; N16 on C15 equatorial; C18 on C19 axial; hydrogen bond N3-H···N6 2.22 Å  0.00
2          C1-C2-N3-H24 55°; C1-C2-O4-C5 -68°; C2-O4-C5-N6 178°; C1-C2-C10-O11 -64°; C2-C10-O11-H28 -55°; C10 on C12 equatorial; N16 on C15 equatorial; C18 on C19 axial                                  0.02
3          C1-C2-N3-H24 -174°; C1-C2-O4-C5 -70°; C2-O4-C5-N6 5°; C1-C2-C10-O11 -175°; C2-C10-O11-H28 60°; hydrogen bond N3-H···N6 2.28 Å                                                                  0.81
4          C1-C2-N3-H24 59°; C1-C2-O4-C5 53°; C2-O4-C5-N6 34°; C1-C2-C10-O11 -28°; C2-C10-O11-H28 -64°; C10 on C12 equatorial; N16 on C15 equatorial; C18 on C19 axial; hydrogen bond O11-H···N6 1.90 Å   0.86
5          C1-C2-N3-H24 44°; C1-C2-O4-C5 61°; C2-O4-C5-N6 9°; C1-C2-C10-O11 74°; C2-C10-O11-H28 34°; hydrogen bond O11-H···N3 2.08 Å                                                                      3.28

**CC(=O)NC[C@@H](O)[C@@H](O)OC(C)=O**

conformer  shape                                                                                                                                                     relative energy (kcal/mol)
1          C1-C2-N4-C5 -174°; C2-N4-C5-C6 -82°; N4-C5-C6-O7 65°; C5-C6-O7-H21 -4°; C5-C6-C8-O9 57°; hydrogen bond O7-H···O3 1.86 Å; hydrogen bond O9-H···O13 2.12 Å  0.00
2          C1-C2-N4-C5 172°; C2-N4-C5-C6 82°; N4-C5-C6-O7 58°; C5-C6-O7-H21 -60°; C5-C6-C8-O9 -47°; hydrogen bond O9-H···O13 2.18 Å                                  3.00
3          C1-C2-N4-C5 176°; C2-N4-C5-C6 81°; N4-C5-C6-O7 54°; C5-C6-O7-H21 -64°; C5-C6-C8-O9 50°; hydrogen bond O9-H···O13 2.14 Å                                   3.20
4          C1-C2-N4-C5 -173°; C2-N4-C5-C6 79°; N4-C5-C6-O7 79°; C5-C6-O7-H21 72°; C5-C6-C8-O9 -60°                                                                   3.77
5          C1-C2-N4-C5 -171°; C2-N4-C5-C6 77°; N4-C5-C6-O7 64°; C5-C6-O7-H21 99°; C5-C6-C8-O9 62°; hydrogen bond O7-H···O13 1.99 Å                                   3.84

**CC(=O)NC[C@@H](O)[C@H](O)OC(C)=O**

conformer  shape                                                                                                                                                                                      relative energy (kcal/mol)
1          C1-C2-N4-C5 178°; C2-N4-C5-C6 -100°; N4-C5-C6-O7 -59°; C5-C6-O7-H21 169°; C5-C6-C8-O9 -177°; hydrogen bond O9-H···O13 2.29 Å                                                               0.00
2          C1-C2-N4-C5 177°; C2-N4-C5-C6 77°; N4-C5-C6-O7 -71°; C5-C6-O7-H21 17°; C5-C6-C8-O9 -170°; hydrogen bond N4-H···O13 2.18 Å; hydrogen bond O7-H···O3 1.80 Å; hydrogen bond O9-H···O7 2.04 Å  1.11
3          C1-C2-N4-C5 -180°; C2-N4-C5-C6 134°; N4-C5-C6-O7 58°; C5-C6-O7-H21 173°; C5-C6-C8-O9 -176°; hydrogen bond O9-H···O13 2.18 Å                                                                2.24
4          C1-C2-N4-C5 -174°; C2-N4-C5-C6 -77°; N4-C5-C6-O7 73°; C5-C6-O7-H21 -20°; C5-C6-C8-O9 -79°; hydrogen bond O7-H···O3 1.79 Å; hydrogen bond O9-H···O7 2.01 Å                                  2.48
5          C1-C2-N4-C5 -174°; C2-N4-C5-C6 -84°; N4-C5-C6-O7 61°; C5-C6-O7-H21 4°; C5-C6-C8-O9 171°; hydrogen bond O7-H···O3 1.89 Å; hydrogen bond O9-H···O13 2.21 Å                                   4.46